Isomers (calculated, isolated molecules, 298.15 K, ±1 kJ/mol)

C5H4F2N2S:

isomer,enthalpy above the lowest of these (kJ/mol)
FC(F)/C=C/c1ncsn1,0
FC(F)/C=C\c1ncsn1,8

C11H19N3O5:

isomer,enthalpy above the lowest of these (kJ/mol)
C[C@H]1[C@H]([N+](=O)[O-])[C@@H]1[C@@](N)(C(=O)OC(N)=O)C(C)(C)C,0
C[C@H]1[C@H]([N+](=O)[O-])[C@H]1[C@@](N)(C(=O)OC(N)=O)C(C)(C)C,0
C[C@H]1[C@H]([N+](=O)[O-])[C@H]1[C@](N)(C(=O)OC(N)=O)C(C)(C)C,9
C[C@H]1[C@@H]([N+](=O)[O-])[C@H]1[C@](N)(C(=O)OC(N)=O)C(C)(C)C,27